Conformers, computed (isolated molecules, atoms numbered as in the SMILES, hydrogens last, from a machine-learned potential, ±0.4 kJ/mol)

**CC(C)(C)N1CCO[C@H](Cl)C1**

conformer	shape	relative energy (kJ/mol)
1	C1-C2-N5-C6 59°; C2 on N5 equatorial; Cl10 on C9 axial	0.0
2	C1-C2-N5-C6 73°	16.9
3	C1-C2-N5-C6 -73°; C2 on N5 axial; Cl10 on C9 axial	18.8
4	C1-C2-N5-C6 -165°	25.8

**CC(C)(C)N1CCO[C@H](F)C1**

conformer	shape	relative energy (kJ/mol)
1	C1-C2-N5-C6 179°; C2 on N5 equatorial; F10 on C9 axial	0.0
2	C1-C2-N5-C6 -165°	18.1
3	C1-C2-N5-C6 49°	25.2
4	C1-C2-N5-C6 69°; C2 on N5 axial; F10 on C9 equatorial	29.1

**CC(C)(C)N1CCO[C@H](S)C1**

conformer	shape	relative energy (kJ/mol)
1	C1-C2-N5-C6 64°; O8-C9-S10-H26 -66°; C2 on N5 equatorial; S10 on C9 equatorial	0.0
2	C1-C2-N5-C6 -59°; O8-C9-S10-H26 68°; C2 on N5 equatorial; S10 on C9 equatorial	2.3
3	C1-C2-N5-C6 63°; O8-C9-S10-H26 168°; C2 on N5 equatorial; S10 on C9 equatorial	7.8
4	C1-C2-N5-C6 176°; O8-C9-S10-H26 -92°	26.1
5	C1-C2-N5-C6 164°; O8-C9-S10-H26 -69°	27.6